# Geometry (calculated, gas phase, Å, at the energy minimum)

## CC(C)/C=C/COO, C6H12O2

Rotational constants (GHz): 4.191, 0.872, 0.764

20
CC(C)/C=C/COO C6H12O2
C 0.4612 2.1945 0.0559
C -0.5559 1.1381 -0.3710
C -1.9598 1.5377 0.0796
C -0.1889 -0.1969 0.1995
C 0.0572 -1.3003 -0.5076
C 0.4139 -2.6088 0.1168
O 1.7351 -3.0281 -0.2176
O 2.6417 -2.1619 0.5016
H 0.1960 3.1723 -0.3453
H 0.4901 2.2745 1.1439
H 1.4630 1.9415 -0.2887
H -0.5467 1.0577 -1.4609
H -2.0034 1.6096 1.1676
H -2.2348 2.5089 -0.3315
H -2.6994 0.8054 -0.2402
H -0.1335 -0.2527 1.2851
H 0.0156 -1.2705 -1.5920
H -0.2033 -3.4189 -0.2742
H 0.3117 -2.5693 1.2019
H 2.7401 -1.4327 -0.1231

## CC/C=C/COO, C5H10O2

Rotational constants (GHz): 5.306, 1.185, 1.029

17
CC/C=C/COO C5H10O2
C -1.6613 -1.8291 -0.4121
C -0.5859 -1.5323 0.6302
C -0.2046 -0.0867 0.6406
C 1.0232 0.3860 0.4233
C 1.3511 1.8423 0.4271
O 1.7758 2.3055 -0.8532
O 0.6040 2.3235 -1.6993
H -1.2994 -1.6059 -1.4150
H -2.5494 -1.2225 -0.2361
H -1.9587 -2.8760 -0.3825
H 0.2996 -2.1414 0.4434
H -0.9611 -1.8102 1.6181
H -1.0045 0.6243 0.8321
H 1.8395 -0.2993 0.2173
H 0.5010 2.4378 0.7621
H 2.2133 2.0569 1.0600
H 0.6172 1.4269 -2.0560

## CC/C=C\COO, C5H10O2

Rotational constants (GHz): 4.052, 1.654, 1.323

17
CC/C=C\COO C5H10O2
C 1.4075 0.5033 -1.6263
C -0.0607 0.1699 -1.3690
C -0.1977 -1.0254 -0.4782
C -0.7687 -1.0844 0.7296
C -1.3865 0.0600 1.4670
O -0.5744 0.4733 2.5664
O 0.5969 1.1044 1.9996
H 1.5029 1.3289 -2.3294
H 1.9358 -0.3554 -2.0401
H 1.9024 0.7905 -0.6996
H -0.5495 -0.0465 -2.3218
H -0.5611 1.0360 -0.9417
H 0.2383 -1.9404 -0.8688
H -0.7590 -2.0295 1.2602
H -2.3150 -0.2436 1.9515
H -1.5850 0.9184 0.8284
H 1.1738 0.3404 1.8722

## COC/C=C/COO, C5H10O3

Rotational constants (GHz): 4.936, 0.764, 0.693

18
COC/C=C/COO C5H10O3
C -0.8165 -1.0927 -2.9711
O -0.9141 -0.6549 -1.6352
C 0.2905 -0.8765 -0.9324
C 0.0921 -0.4603 0.4846
C 0.8711 0.4147 1.1191
C 0.6535 0.8254 2.5387
O 0.2391 2.1856 2.6326
O -1.1265 2.2364 2.1627
H -0.5963 -2.1635 -3.0199
H -0.0333 -0.5496 -3.5083
H -1.7742 -0.9016 -3.4454
H 1.1119 -0.3109 -1.3880
H 0.5517 -1.9421 -0.9807
H -0.7397 -0.9195 1.0075
H 1.6890 0.8947 0.5915
H -0.0826 0.1878 3.0292
H 1.5843 0.8087 3.1065
H -1.0000 2.3183 1.2087

## CP(C)/C=C/COO, C5H11O2P

Rotational constants (GHz): 3.578, 0.694, 0.622

19
CP(C)/C=C/COO C5H11O2P
C 1.7146 -0.3613 1.8131
P 0.0332 0.3596 1.6275
C -0.9315 -1.0100 2.3871
C -0.2511 -0.0401 -0.1210
C -0.7517 0.8475 -0.9848
C -1.0200 0.5462 -2.4243
O -0.2734 1.3863 -3.2975
O 1.1037 0.9505 -3.2117
H 2.4407 0.2654 1.2982
H 1.7698 -1.3744 1.4120
H 1.9780 -0.3856 2.8702
H -0.7306 -1.0360 3.4578
H -1.9953 -0.8280 2.2451
H -0.6742 -1.9782 1.9549
H -0.0192 -1.0442 -0.4751
H -0.9792 1.8554 -0.6512
H -0.8131 -0.4989 -2.6569
H -2.0537 0.7783 -2.6859
H 1.4530 1.5675 -2.5577

## CP(C)/C=C\COO, C5H11O2P

Rotational constants (GHz): 2.668, 1.130, 1.042

19
CP(C)/C=C\COO C5H11O2P
C -1.7534 0.9703 1.6865
P -0.1783 0.6319 0.8122
C 0.3615 -0.8756 1.7057
C -0.8607 -0.0651 -0.7222
C -0.1846 -0.4730 -1.8020
C 1.2994 -0.5237 -1.9967
O 2.0694 0.0491 -0.9620
O 2.0479 1.4824 -1.1679
H -2.3945 0.0886 1.7232
H -1.5374 1.2929 2.7041
H -2.2841 1.7772 1.1829
H 1.2522 -1.2708 1.2230
H -0.4183 -1.6367 1.7190
H 0.6161 -0.6048 2.7303
H -1.9445 -0.1124 -0.7750
H -0.7490 -0.8429 -2.6528
H 1.5729 -0.0602 -2.9467
H 1.6275 -1.5664 -2.0288
H 1.4579 1.7390 -0.4328